Bonds broken and formed (computed, isolated molecules, 298.15 K, bond dissociation enthalpies in kcal/mol, from a machine-learned potential, ±0.5 kcal/mol):

C#CCSCCO + OO → O + C#CCSCC(O)O; broken H-C in C#CCSCCO 93.6, O-O in OO 50.1; formed H-O in O 118.6, C-O in C#CCSCC(O)O 98.9; ΔH 143.7 - 217.5 = -73.8 kcal/mol

C#CCSCN + S → NCS + C#CCS; broken C-S in C#CCSCN 69.6, S-H in S 90.9; formed C-S in NCS 69.1, S-H in C#CCS 87.6; ΔH 160.5 - 156.7 = 3.8 kcal/mol

C#CCSCOC + C → C#CCSCC + CO; broken C-O in C#CCSCOC 80.4, C-H in C 104.7; formed C-C in C#CCSCC 83.4, O-H in CO 104.7; ΔH 185.1 - 188.1 = -3.0 kcal/mol

C=C(C)CSCC(C)C + Br → C=C(C)CBr + CC(C)CS; broken C-S in C=C(C)CSCC(C)C 61.8, Br-H in Br 87.2; formed C-Br in C=C(C)CBr 58.1, S-H in CC(C)CS 86.7; ΔH 149.0 - 144.8 = 4.2 kcal/mol